Reaction enthalpies from bond strengths (calculated, isolated molecules, 298.15 K, bond dissociation enthalpies in kJ/mol, machine-learned potential, ±2 kJ/mol)

CC(=O)[SiH2]OCc1ccc([N+](=O)[O-])cc1 + hydrogen chloride (Cl) -> CC(=O)[SiH2]OC(Cl)c1ccc([N+](=O)[O-])cc1 + hydrogen ([H][H]); broken C-H in CC(=O)[SiH2]OCc1ccc([N+](=O)[O-])cc1 347.3, Cl-H in hydrogen chloride (Cl) 431.1; formed C-Cl in CC(=O)[SiH2]OC(Cl)c1ccc([N+](=O)[O-])cc1 291.3, H-H in hydrogen ([H][H]) 435.4; ΔH 778.4 - 726.7 = 51.7 kJ/mol

CC(C)(C)CO[SiH2]CO + hydrogen chloride (Cl) -> CC(C)(C)CO[SiH2]C(O)Cl + hydrogen ([H][H]); broken C-H in CC(C)(C)CO[SiH2]CO 369.7, Cl-H in hydrogen chloride (Cl) 431.1; formed C-Cl in CC(C)(C)CO[SiH2]C(O)Cl 319.2, H-H in hydrogen ([H][H]) 435.4; ΔH 800.8 - 754.6 = 46.2 kJ/mol